Geometry, calculated (gas phase, Å, at the energy minimum)

**OB(O)[C@H]1SCN[C@H]2CCNCS[C@H]21, C7H15BN2O2S2**

29
OB(O)[C@H]1SCN[C@H]2CCNCS[C@H]21 C7H15BN2O2S2
H -0.88 -1.50 -1.94
S 1.29 0.96 -0.52
H -1.30 1.50 -1.88
C 0.43 -0.43 0.29
H 2.22 0.62 -2.69
C -1.13 0.58 -2.44
H 0.35 1.46 -3.52
H -2.18 -0.17 2.36
H -1.46 1.53 0.11
H 0.88 -1.34 -0.11
H 1.61 -0.79 4.17
C -1.07 -0.46 -0.05
N -1.83 0.66 0.50
H -2.38 1.59 2.28
H -1.47 -1.36 0.45
S -0.11 1.00 2.62
C -1.40 -0.62 -1.54
H 0.13 -1.31 2.19
B 2.17 -0.56 2.33
H -2.47 -0.84 -1.58
O 3.25 -0.48 1.52
C 1.31 0.26 -2.22
H 3.02 -0.13 0.65
C 0.66 -0.43 1.81
H 1.40 -0.82 -2.09
H -1.86 0.57 -3.25
C -1.78 0.75 1.94
N 0.19 0.57 -3.07
O 2.41 -0.80 3.65

Rotational constants (GHz): 0.859, 0.447, 0.335

**OB(O)[C@H]1SCN[C@@H]2CCNCS[C@@H]21, C7H15BN2O2S2**

29
OB(O)[C@H]1SCN[C@@H]2CCNCS[C@@H]21 C7H15BN2O2S2
C 0.66 0.71 0.66
C -0.43 -0.18 -0.00
H 0.41 2.22 -0.69
H 2.72 0.92 1.02
H 1.14 -2.88 -2.01
H -1.67 1.23 -1.07
N 2.37 -2.03 -0.59
C 2.10 0.31 0.37
B -3.05 -0.35 -0.44
H 3.47 -1.24 0.96
H 2.99 -1.67 -1.32
O -2.97 -1.53 -1.12
N 0.49 2.12 0.31
H -0.59 -1.06 0.63
H -0.32 3.06 1.99
H 0.47 -2.79 -0.38
C 1.07 -2.27 -1.12
H 2.35 0.59 -0.65
C -0.61 2.76 0.99
H 0.49 0.64 1.74
H 1.80 -1.61 1.35
C 2.45 -1.17 0.58
O -4.28 0.01 -0.01
S 0.06 -0.81 -1.64
H -4.27 0.85 0.46
H -2.09 -1.66 -1.48
C -1.76 0.57 -0.19
H -0.92 3.64 0.42
S -2.07 1.64 1.24

Rotational constants (GHz): 0.777, 0.459, 0.318

**OB(O)[C@H]1c2ocnc2N(C/N=C/c2ncn[nH]2)[C@H]1F, C9H10BFN6O3**

30
OB(O)[C@H]1c2ocnc2N(C/N=C/c2ncn[nH]2)[C@H]1F C9H10BFN6O3
B -0.70 -1.65 -3.48
C 1.47 1.34 2.78
H -0.72 0.13 -4.32
C -0.12 -1.08 -2.09
O -0.87 -0.79 -4.53
H 0.46 -2.14 -0.23
N -1.29 -1.01 0.08
C -1.74 2.08 -1.43
O -0.95 1.43 -2.35
H -1.86 -0.51 2.00
C -0.45 -1.84 -0.76
C 2.93 2.68 3.45
N 2.69 0.88 2.45
N 0.26 -0.45 1.82
H -0.69 1.13 2.80
H 0.97 -1.05 -2.21
H -1.04 -2.08 1.83
C 0.23 0.65 2.46
H 2.92 0.02 1.97
O -0.96 -2.95 -3.72
C -1.33 0.24 -0.55
N -2.01 1.42 -0.35
N 3.64 1.73 2.87
N 1.58 2.49 3.42
H -2.04 3.08 -1.69
C -0.67 0.25 -1.72
C -1.04 -1.04 1.51
F -1.12 -3.04 -1.01
H 3.39 3.54 3.90
H -0.94 -3.47 -2.92

Rotational constants (GHz): 0.640, 0.181, 0.169

**OB(O)[C@H]1c2ocnc2N(C/N=C/c2ncn[nH]2)[C@@H]1F, C9H10BFN6O3**

30
OB(O)[C@H]1c2ocnc2N(C/N=C/c2ncn[nH]2)[C@@H]1F C9H10BFN6O3
H 2.97 2.42 2.71
B 1.14 1.90 3.19
N -0.54 -1.44 -0.99
O 2.90 1.91 0.37
C -2.29 -1.56 -2.56
H -0.68 -0.57 -3.51
H -0.83 -2.07 1.02
N 0.55 -0.54 0.97
C -3.51 -1.43 -4.25
H 0.74 -2.46 0.27
H 4.46 1.00 -0.67
H 0.68 1.78 5.07
C 1.63 0.13 0.38
C 1.67 1.42 0.71
N -2.38 -0.84 -4.65
H -2.40 -2.27 -0.51
N -1.62 -0.94 -3.54
H 0.00 2.64 1.46
O 0.28 1.65 4.21
C -0.30 0.52 1.48
F -1.28 0.86 0.55
C 3.49 0.83 -0.23
C 0.61 1.76 1.70
C -1.73 -1.80 -1.24
O 2.42 2.29 3.48
N 2.79 -0.27 -0.25
H -0.84 0.19 2.37
H -4.35 -1.52 -4.92
N -3.50 -1.88 -2.98
C -0.04 -1.70 0.36

Rotational constants (GHz): 0.739, 0.170, 0.154

**OB(O)[C@H]1c2ocnc2N(C/N=C\c2ncn[nH]2)[C@H]1F, C9H10BFN6O3**

30
OB(O)[C@H]1c2ocnc2N(C/N=C\c2ncn[nH]2)[C@H]1F C9H10BFN6O3
N -0.05 -1.43 0.03
H 2.04 0.12 0.27
O -1.27 2.42 2.24
C 1.48 1.05 0.24
O 3.30 2.74 2.56
H -1.58 -3.54 -4.51
N -1.72 -4.76 -2.80
N -1.37 -4.46 -1.54
H 0.74 -0.68 -1.76
C -0.74 1.41 0.37
C -0.25 1.85 1.53
C -0.43 -2.62 -0.20
H -0.98 -0.40 -1.56
F 2.28 1.96 -0.46
N -2.09 1.65 0.28
C 1.21 1.63 1.67
H 3.79 3.56 2.65
C -0.03 -0.43 -1.03
N -0.91 -2.65 -2.68
H -0.42 -3.32 0.63
O 1.73 4.18 1.59
H -3.29 2.59 1.78
C -1.42 -3.64 -3.45
C -0.89 -3.20 -1.47
H 0.90 4.21 1.12
C -2.34 2.24 1.42
H 1.45 0.87 2.42
B 2.11 2.92 1.93
H -1.49 -5.13 -0.81
N 0.23 0.88 -0.48

Rotational constants (GHz): 0.762, 0.162, 0.147